Geometry and vibrations, computed (isolated molecules, Å, at the energy minimum):

**c1ncc(C[C@@H]2O[C@@H]3OC[C@H]4CCCC[C@]43S2)nn1, C13H17N3O2S**

Frequencies (harmonic, cm-1): 19, 36, 61, 78, 101, 155, 167, 189, 203, 240, 258, 304, 347, 358, 371, 384, 411, 455, 470, 491, 513, 541, 566, 612, 640, 652, 667, 746, 791, 794, 813, 847, 854, 883, 912, 924, 941, 945, 958, 967, 1003, 1005, 1015, 1038, 1047, 1054, 1073, 1083, 1098, 1105, 1124, 1148, 1154, 1170, 1177, 1192, 1202, 1229, 1240, 1242, 1274, 1292, 1298, 1310, 1325, 1337, 1345, 1361, 1373, 1377, 1386, 1390, 1395, 1406, 1418, 1421, 1446, 1471, 1486, 1490, 1497, 1507, 1534, 1560, 1613, 3012, 3022, 3025, 3028, 3030, 3042, 3051, 3053, 3072, 3074, 3084, 3087, 3089, 3110, 3118, 3194, 3206
Zero-point energy: 186.8 kcal/mol
Entropy at 298.15 K (vibrations below 60 cm^-1 counted as 60): 525.3 J/(mol K)
Rotational constants (GHz): 0.589, 0.283, 0.264

36
c1ncc(C[C@@H]2O[C@@H]3OC[C@H]4CCCC[C@]43S2)nn1
H 0.7254 -2.3522 1.9131
C -0.8763 -2.4332 -0.7072
H 2.4145 -3.1490 -1.4577
H 0.8507 0.3131 0.4686
H 0.3193 -2.2598 -2.4894
C 0.6983 -0.7644 0.4056
C 1.5877 -2.8075 -0.8346
H -2.5655 -1.1775 0.9264
H 1.0540 -0.7344 2.5611
C -0.6874 -0.9975 -0.2248
C -2.1262 1.1792 -0.2406
H -0.4036 2.6215 2.0318
H 2.7665 -1.3288 0.2246
H -0.9195 -3.0827 0.1740
H -3.1783 0.9573 -0.4380
C 0.1494 2.9616 1.1666
N 0.2061 3.5092 -1.1423
H -2.2040 3.0439 -1.2912
C 0.4846 -1.2920 1.8201
N 1.4932 3.8273 -0.9938
C 1.8551 -1.3778 -0.3750
N 1.4254 3.2657 1.3241
C -0.4699 3.0660 -0.0873
O -1.7543 0.7157 1.0281
C 2.0371 3.6805 0.2062
C -1.8989 2.6801 -0.3112
H 2.0287 -0.7544 -1.2560
C 0.2707 -2.8916 -1.5973
S -1.1209 0.2379 -1.4785
O -0.9206 -1.1309 2.1059
C -1.5847 -0.6960 0.9758
H -1.8358 -2.5133 -1.2179
H -2.5389 3.1421 0.4433
H 3.0849 3.9348 0.2797
H 0.0895 -3.9113 -1.9375
H 1.5437 -3.4818 0.0253

**O=C(CCCl)C(=O)Cc1cccs1, C9H9ClO2S**

Frequencies (harmonic, cm-1): 26, 41, 51, 59, 90, 95, 178, 200, 262, 296, 331, 370, 447, 489, 521, 555, 569, 598, 660, 679, 696, 711, 757, 783, 849, 870, 893, 918, 944, 958, 1040, 1058, 1072, 1099, 1133, 1184, 1216, 1225, 1282, 1300, 1315, 1345, 1364, 1398, 1454, 1462, 1477, 1499, 1578, 1759, 1768, 3052, 3075, 3105, 3131, 3139, 3170, 3212, 3227, 3255
Zero-point energy: 101.9 kcal/mol
Entropy at 298.15 K (vibrations below 60 cm^-1 counted as 60): 483.3 J/(mol K)
Rotational constants (GHz): 0.850, 0.553, 0.457

22
O=C(CCCl)C(=O)Cc1cccs1
H -3.5162 0.6686 -0.8147
C 2.1708 1.9764 -1.2368
H 1.7066 -2.3225 -0.6107
C 1.6735 -0.2041 -0.1843
H 1.5030 -1.8773 1.1036
O -0.6636 -0.9302 2.1135
H 1.9090 0.6031 1.7954
C -1.1045 -1.0272 0.9923
H -2.0720 -0.1200 -1.4739
C 1.2450 -1.6181 0.0781
C -2.5058 0.3412 -0.5929
C 2.2339 2.0289 0.1258
H -2.9584 -0.1389 1.4660
C -2.4955 -0.6009 0.5972
S 1.7600 0.4104 -1.7896
C 1.9405 0.7765 0.7302
H -3.0577 -1.4961 0.3199
H 2.3519 2.7685 -1.9431
Cl -1.5435 1.8071 -0.2470
O -0.8041 -2.2654 -1.0116
H 2.4790 2.9242 0.6751
C -0.2520 -1.7043 -0.0925